# Bond lengths and angles of CC(=O)[C@H]1CO[C@@H](CN)C1 (calculated, isolated molecules, atoms numbered as in the SMILES, hydrogens last)

bond	length (Å)
C1-C2	1.507
C2=O3	1.211
C2-C4	1.524
C4-C5	1.518
C5-O6	1.419
O6-C7	1.428
C7-C8	1.514
C8-N9	1.459
C7-C10	1.541
C10-C4	1.538
C1-H11	1.089
C1-H12	1.086
C1-H13	1.090
C4-H14	1.093
C5-H15	1.086
C5-H16	1.096
C7-H17	1.095
C8-H18	1.095
C8-H19	1.091
N9-H20	1.013
N9-H21	1.011
C10-H22	1.088
C10-H23	1.087

angle	value (degrees)
C1-C2-O3	121.3
C1-C2-C4	116.9
O3-C2-C4	121.8
C2-C4-C5	112.1
C2-C4-C10	113.4
C5-C4-C10	101.7
C4-C5-O6	104.5
C5-O6-C7	108.5
O6-C7-C8	107.3
O6-C7-C10	106.5
C8-C7-C10	114.2
C7-C8-N9	109.5
C7-C10-C4	103.9